Calculated bond strengths (isolated molecules, 298.15 K, from a machine-learned potential, ±2 kJ/mol)

C=Cc1ccc(OC)o1:

| bond | radicals formed | bond dissociation enthalpy (kJ/mol) |
| --- | --- | --- |
| C-O | C=Cc1ccc([O])o1 + [CH3] (methyl radical) | 171.3 |
| C-H | [CH2]Oc1ccc(C=C)o1 + [H] (hydrogen atom) | 414.4 |
| C-H | C=[C]c1ccc(OC)o1 + [H] (hydrogen atom) | 439.8 |
| C-O | C=Cc1cc[c]o1 + C[O] (methoxy radical) | 457.4 |
| C-H | [CH]=Cc1ccc(OC)o1 + [H] (hydrogen atom) | 472.4 |
| C-H | C=Cc1[c]cc(OC)o1 + [H] (hydrogen atom) | 500.4 |
| C-H | C=Cc1c[c]c(OC)o1 + [H] (hydrogen atom) | 505.4 |
| C-C | [CH]=C (vinyl radical) + COc1cc[c]o1 | 533.6 |

Nc1ccc(C=O)cn1:

| bond | radicals formed | bond dissociation enthalpy (kJ/mol) |
| --- | --- | --- |
| C-H | Nc1ccc([C]=O)cn1 + [H] (hydrogen atom) | 376.1 |
| N-H | [NH]c1ccc(C=O)cn1 + [H] (hydrogen atom) | 403.1 |
| C-C | Nc1cc[c]cn1 + [CH]=O (formyl radical) | 424.1 |
| C-N | [NH2] (amino radical) + O=Cc1cc[c]nc1 | 446.5 |
| C-H | Nc1ccc(C=O)[c]n1 + [H] (hydrogen atom) | 456.5 |
| C-H | Nc1c[c]c(C=O)cn1 + [H] (hydrogen atom) | 471.6 |
| C-H | Nc1[c]cc(C=O)cn1 + [H] (hydrogen atom) | 473.9 |

CC(=O)OCC(C)CS:

| bond | radicals formed | bond dissociation enthalpy (kJ/mol) |
| --- | --- | --- |
| C-S | [CH2]C(C)COC(C)=O + [SH] (sulfanyl radical) | 315.1 |
| C-C | C[CH]COC(C)=O + [CH2]S | 347.6 |
| S-H | CC(=O)OCC(C)C[S] + [H] (hydrogen atom) | 363.2 |
| C-C | [CH2]OC(C)=O + C[CH]CS | 366.0 |
| C-C | CC(=O)OC[CH]CS + [CH3] (methyl radical) | 372.0 |
| C-O | CC([O])=O + [CH2]C(C)CS | 376.3 |
| C-C | [CH3] (methyl radical) + CC(CS)CO[C]=O | 394.4 |
| C-H | CC(=O)OCC(C)[CH]S + [H] (hydrogen atom) | 395.8 |
| C-H | C[C](CS)COC(C)=O + [H] (hydrogen atom) | 404.1 |
| C-H | CC(=O)O[CH]C(C)CS + [H] (hydrogen atom) | 411.9 |
| C-H | [CH2]C(=O)OCC(C)CS + [H] (hydrogen atom) | 412.1 |
| C-O | C[C]=O (acetyl radical) + CC(C[O])CS | 417.6 |
| C-H | [CH2]C(CS)COC(C)=O + [H] (hydrogen atom) | 427.1 |